Calculated enthalpies of isomers (isolated molecules, 298.15 K, machine-learned potential, ±1.1 kJ/mol)

C11H21N6PS:

| isomer | relative enthalpy (kJ/mol) |
| --- | --- |
| CP(C)[C@]1(CNc2nc[nH]n2)CNCS[C@@H]2CN[C@H]21 | 0 |
| CP(C)[C@]1(CNc2nc[nH]n2)CNCS[C@H]2CN[C@H]21 | 4 |
| CP(C)[C@]1(CNc2nc[nH]n2)CNCS[C@H]2CN[C@@H]21 | 6 |
| CP(C)[C@]1(CNc2nc[nH]n2)CNCS[C@@H]2CN[C@@H]21 | 23 |

C12H11NO:

| isomer | relative enthalpy (kJ/mol) |
| --- | --- |
| N#CCC(=O)/C=C/Cc1ccccc1 | 0 |
| N#CCC(=O)/C=C\Cc1ccccc1 | 9 |